**Calculated electron affinities of radicals (isolated molecules, 298.15 K, ±0.02 eV)**

radical,anion,electron affinity (eV)
FC(F)(F)c1cccc([S])c1Br,FC(F)(F)c1cccc([S-])c1Br,2.974